## Cube of single atoms of N, N18, computed

Start (Å):
N 1.40 0.09 -0.05
N 2.68 -0.01 -0.05
N 2.88 1.19 0.04
N 2.94 2.56 -0.05
N 1.89 2.78 -0.14
N 0.47 2.84 -0.02
N 0.07 1.98 -0.06
N 0.09 -0.07 2.07
N 1.99 -0.08 2.74
N 2.75 0.40 2.82
N 2.77 1.74 2.84
N 2.60 2.80 2.84
N 1.20 2.84 2.84
N -0.02 2.73 2.83
N -0.06 1.32 2.86
N 2.87 0.06 1.41
N 2.83 2.80 1.44
N -0.04 2.84 1.41

Relaxed: N3, 7 N2 (nitrogen) and N
Energy released: 7332 kJ/mol, ±2%

Heated to 2200 K, 1.5 ps at each temperature: 8 N2 (nitrogen) and 2 N

---

## Stick-man of single atoms of Al and O, Al8O10

Start (Å):
O (1.79, -0.01, 0.05); O (-0.91, 1.69, 0.10); Al (-1.73, -0.12, 0.01); O (-0.93, -1.46, 0.04); Al (0.84, -1.70, -0.07); O (0.10, -3.47, 0.04); Al (0.08, -5.27, -0.01); O (-0.08, -7.17, 0.02); Al (-4.21, -1.21, 0.04); O (-2.54, -2.23, 0.06); Al (2.38, -3.11, -0.02); O (4.15, -2.95, 0.01); Al (-2.96, -11.77, 0.04); O (-2.10, -10.35, 0.02); Al (-1.23, -9.05, 0.05); O (1.38, -9.02, -0.00); Al (2.09, -10.45, 0.04); O (2.93, -11.73, 0.03)

Relaxed: Al8O10
Energy released: 2690 kJ/mol, ±2%